## Computed electron affinities of radicals (isolated molecules, 298.15 K, ±0.5 kcal/mol)

| radical | anion | electron affinity (kcal/mol) |
| --- | --- | --- |
| [CH2]C(=O)NCO[N+](=O)[O-] | [CH2-]C(=O)NCO[N+](=O)[O-] | 50.2 |
| [CH2]C(=O)CCO[N+](=O)[O-] | [CH2-]C(=O)CCO[N+](=O)[O-] | 54.4 |
| [CH2]S(=O)(=O)CO[N+](=O)[O-] | [CH2-]S(=O)(=O)CO[N+](=O)[O-] | 64.4 |
| CC(=O)[N]CO[N+](=O)[O-] | CC(=O)[N-]CO[N+](=O)[O-] | 79.1 |